**Hydration of the carbonyl group with O by substituent, computed (isolated molecules, 298.15 K, machine-learned potential, ±0.5 kcal/mol)**

substituent	molecule	product	reaction enthalpy (kcal/mol)
carboxy	O=C(O)CC(=O)CS	O=C(O)CC(O)(O)CS	-11.4
amino	NCC(=O)CS	NCC(O)(O)CS	-11.3
chloro	O=C(CS)CCl	OC(O)(CS)CCl	-10.6
dimethylamino	CN(C)CC(=O)CS	CN(C)CC(O)(O)CS	-10.4
bromo	O=C(CS)CBr	OC(O)(CS)CBr	-10.2
vinyl	C=CCC(=O)CS	C=CCC(O)(O)CS	-10.1
methoxy	COCC(=O)CS	COCC(O)(O)CS	-10.0
ethynyl	C#CCC(=O)CS	C#CCC(O)(O)CS	-9.9
acetoxy	CC(=O)OCC(=O)CS	CC(=O)OCC(O)(O)CS	-9.8
methylsulfonyl	CS(=O)(=O)CC(=O)CS	CS(=O)(=O)CC(O)(O)CS	-9.8
acetamido	CC(=O)NCC(=O)CS	CC(=O)NCC(O)(O)CS	-9.7
methylthio	CSCC(=O)CS	CSCC(O)(O)CS	-9.6
trifluoromethyl	O=C(CS)CC(F)(F)F	OC(O)(CS)CC(F)(F)F	-9.1
hydroxymethyl	O=C(CS)CCO	OCCC(O)(O)CS	-8.6
methyl	CCC(=O)CS	CCC(O)(O)CS	-8.0
cyclopropyl	O=C(CS)CC1CC1	OC(O)(CS)CC1CC1	-7.8
ethyl	CCCC(=O)CS	CCCC(O)(O)CS	-7.6
aminomethyl	NCCC(=O)CS	NCCC(O)(O)CS	-7.4
isopropyl	CC(C)CC(=O)CS	CC(C)CC(O)(O)CS	-6.2
tert-butyl	CC(C)(C)CC(=O)CS	CC(C)(C)CC(O)(O)CS	-4.7